## Calculated effects of one substituent (gas phase, 298.15 K, from a machine-learned potential, ±0.5 kcal/mol)

### Bond dissociation enthalpy

substituent	molecule	product	bond dissociation enthalpy (kcal/mol)
vinyl	C=CCCC(C)NC(C)=O	C=C[CH]CC(C)NC(C)=O + [H]	86.3
ethynyl	C#CCCC(C)NC(C)=O	C#C[CH]CC(C)NC(C)=O + [H]	88.6
formyl	CC(=O)NC(C)CCC=O	CC(=O)NC(C)C[CH]C=O + [H]	90.2
amino	CC(=O)NC(C)CCN	CC(=O)NC(C)C[CH]N + [H]	91.7
dimethylamino	CC(=O)NC(C)CCN(C)C	CC(=O)NC(C)C[CH]N(C)C + [H]	92.7
carboxy	CC(=O)NC(C)CCC(=O)O	CC(=O)NC(C)C[CH]C(=O)O + [H]	93.6
acetamido	CC(=O)NCCC(C)NC(C)=O	CC(=O)N[CH]CC(C)NC(C)=O + [H]	94.2
methoxy	COCCC(C)NC(C)=O	CO[CH]CC(C)NC(C)=O + [H]	95.3
hydroxy	CC(=O)NC(C)CCO	CC(=O)NC(C)C[CH]O + [H]	95.8
cyclopropyl	CC(=O)NC(C)CCC1CC1	CC(=O)NC(C)C[CH]C1CC1 + [H]	95.9
benzyl	CC(=O)NC(C)CCCc1ccccc1	CC(=O)NC(C)C[CH]Cc1ccccc1 + [H]	97.3
chloro	CC(=O)NC(C)CCCl	CC(=O)NC(C)C[CH]Cl + [H]	97.5
aminomethyl	CC(=O)NC(C)CCCN	CC(=O)NC(C)C[CH]CN + [H]	98.0
methyl	CCCC(C)NC(C)=O	C[CH]CC(C)NC(C)=O + [H]	98.3
hydroxymethyl	CC(=O)NC(C)CCCO	CC(=O)NC(C)C[CH]CO + [H]	98.3
bromo	CC(=O)NC(C)CCBr	CC(=O)NC(C)C[CH]Br + [H]	98.6
tert-butyl	CC(=O)NC(C)CCC(C)(C)C	CC(=O)NC(C)C[CH]C(C)(C)C + [H]	98.6
methylsulfonyl	CC(=O)NC(C)CCS(C)(=O)=O	CC(=O)NC(C)C[CH]S(C)(=O)=O + [H]	99.5
fluoro	CC(=O)NC(C)CCF	CC(=O)NC(C)C[CH]F + [H]	99.7
acetoxy	CC(=O)NC(C)CCOC(C)=O	CC(=O)NC(C)C[CH]OC(C)=O + [H]	100.0

### Deprotonation enthalpy

substituent	molecule	product	deprotonation enthalpy (kcal/mol)
nitro	COC(=O)C(C)C[N+](=O)[O-]	COC(=O)[C-](C)C[N+](=O)[O-]	354.1
carbamoyl	COC(=O)C(C)CC(N)=O	COC(=O)[C-](C)CC(N)=O	358.3
cyano	COC(=O)C(C)CC#N	COC(=O)[C-](C)CC#N	359.8
fluoro	COC(=O)C(C)CF	COC(=O)[C-](C)CF	361.4
acetoxy	COC(=O)C(C)COC(C)=O	COC(=O)[C-](C)COC(C)=O	361.8
formyl	COC(=O)C(C)CC=O	COC(=O)[C-](C)CC=O	362.5
hydroxymethyl	COC(=O)C(C)CCO	COC(=O)[C-](C)CCO	362.6
methylthio	COC(=O)C(C)CSC	COC(=O)[C-](C)CSC	362.6
acetyl	COC(=O)C(C)CC(C)=O	COC(=O)[C-](C)CC(C)=O	362.9
methoxy	COCC(C)C(=O)OC	COC[C-](C)C(=O)OC	365.7
hydroxy	COC(=O)C(C)CO	COC(=O)[C-](C)CO	365.9
phenyl	COC(=O)C(C)Cc1ccccc1	COC(=O)[C-](C)Cc1ccccc1	367.9
methoxycarbonyl	COC(=O)CC(C)C(=O)OC	COC(=O)C[C-](C)C(=O)OC	368.1
aminomethyl	COC(=O)C(C)CCN	COC(=O)[C-](C)CCN	368.3
dimethylamino	COC(=O)C(C)CN(C)C	COC(=O)[C-](C)CN(C)C	368.5
tert-butyl	COC(=O)C(C)CC(C)(C)C	COC(=O)[C-](C)CC(C)(C)C	369.4
vinyl	C=CCC(C)C(=O)OC	C=CC[C-](C)C(=O)OC	369.8
amino	COC(=O)C(C)CN	COC(=O)[C-](C)CN	370.1
methyl	CCC(C)C(=O)OC	CC[C-](C)C(=O)OC	373.4
H	COC(=O)C(C)C	COC(=O)[C-](C)C	374.0

substituent	molecule	product	deprotonation enthalpy (kcal/mol)
nitro	C=CCNC[N+](=O)[O-]	C=CCN[CH-][N+](=O)[O-]	355.8
formyl	C=CCNCC=O	C=CCN[CH-]C=O	360.3
acetyl	C=CCNCC(C)=O	C=CCN[CH-]C(C)=O	362.9
carboxy	C=CCNCC(=O)O	C=CCN[CH-]C(=O)O	365.9
methylsulfonyl	C=CCNCS(C)(=O)=O	C=CCN[CH-]S(C)(=O)=O	368.2
methoxycarbonyl	C=CCNCC(=O)OC	C=CCN[CH-]C(=O)OC	369.1
cyano	C=CCNCC#N	C=CCN[CH-]C#N	372.6
carbamoyl	C=CCNCC(N)=O	C=CCN[CH-]C(N)=O	373.5